**Computed conformers (gas phase, atoms numbered as in the SMILES, hydrogens last, machine-learned potential, ±0.1 kcal/mol)**

C[S@](=O)/C=C/C=C/C=C/C1CC1

| conformer | shape | energy above the lowest (kcal/mol) |
| --- | --- | --- |
| 1 | C1-S2-C4-C5 118°; C4-C5-C6-C7 179°; C6-C7-C8-C9 179°; C8-C9-C10-C11 -89° | 0.00 |
| 2 | C1-S2-C4-C5 118°; C4-C5-C6-C7 179°; C6-C7-C8-C9 180°; C8-C9-C10-C11 48° | 0.27 |
| 3 | C1-S2-C4-C5 -122°; C4-C5-C6-C7 -180°; C6-C7-C8-C9 180°; C8-C9-C10-C11 84° | 1.36 |
| 4 | C1-S2-C4-C5 -124°; C4-C5-C6-C7 -180°; C6-C7-C8-C9 179°; C8-C9-C10-C11 -19° | 1.40 |
| 5 | C1-S2-C4-C5 -122°; C4-C5-C6-C7 -179°; C6-C7-C8-C9 180°; C8-C9-C10-C11 52° | 1.59 |

C[S@](=O)/C=C/C=C\C=C/C1CC1

| conformer | shape | energy above the lowest (kcal/mol) |
| --- | --- | --- |
| 1 | C1-S2-C4-C5 118°; C4-C5-C6-C7 180°; C6-C7-C8-C9 179°; C8-C9-C10-C11 -147° | 0.00 |
| 2 | C1-S2-C4-C5 -121°; C4-C5-C6-C7 -180°; C6-C7-C8-C9 -179°; C8-C9-C10-C11 -146° | 1.58 |
| 3 | C1-S2-C4-C5 121°; C4-C5-C6-C7 176°; C6-C7-C8-C9 -50°; C8-C9-C10-C11 -156° | 1.65 |
| 4 | C1-S2-C4-C5 118°; C4-C5-C6-C7 178°; C6-C7-C8-C9 -178°; C8-C9-C10-C11 -133° | 1.96 |
| 5 | C1-S2-C4-C5 -118°; C4-C5-C6-C7 -173°; C6-C7-C8-C9 51°; C8-C9-C10-C11 153° | 3.28 |

C[S@](=O)/C=C/C=C\C=C\C1CC1

| conformer | shape | energy above the lowest (kcal/mol) |
| --- | --- | --- |
| 1 | C1-S2-C4-C5 117°; C4-C5-C6-C7 178°; C6-C7-C8-C9 -180°; C8-C9-C10-C11 -87° | 0.00 |
| 2 | C1-S2-C4-C5 -122°; C4-C5-C6-C7 -179°; C6-C7-C8-C9 179°; C8-C9-C10-C11 -91° | 1.72 |
| 3 | C1-S2-C4-C5 -124°; C4-C5-C6-C7 180°; C6-C7-C8-C9 -179°; C8-C9-C10-C11 90° | 1.76 |
| 4 | C1-S2-C4-C5 -122°; C4-C5-C6-C7 -179°; C6-C7-C8-C9 180°; C8-C9-C10-C11 35° | 1.91 |
| 5 | C1-S2-C4-C5 119°; C4-C5-C6-C7 174°; C6-C7-C8-C9 -43°; C8-C9-C10-C11 -93° | 3.04 |

C[S@](=O)/C=C/C=C/C=C/CCl

| conformer | shape | energy above the lowest (kcal/mol) |
| --- | --- | --- |
| 1 | C1-S2-C4-C5 119°; C4-C5-C6-C7 180°; C6-C7-C8-C9 -180°; C8-C9-C10-Cl11 -117° | 0.00 |
| 2 | C1-S2-C4-C5 118°; C4-C5-C6-C7 179°; C6-C7-C8-C9 180°; C8-C9-C10-Cl11 0° | 0.55 |
| 3 | C1-S2-C4-C5 -122°; C4-C5-C6-C7 -179°; C6-C7-C8-C9 -179°; C8-C9-C10-Cl11 -116° | 1.54 |
| 4 | C1-S2-C4-C5 119°; C4-C5-C6-C7 180°; C6-C7-C8-C9 -27°; C8-C9-C10-Cl11 -115° | 2.95 |
| 5 | C1-S2-C4-C5 119°; C4-C5-C6-C7 -20°; C6-C7-C8-C9 -179°; C8-C9-C10-Cl11 117° | 2.98 |

C[S@](=O)/C=C/C=C/C=C\CCl

| conformer | shape | energy above the lowest (kcal/mol) |
| --- | --- | --- |
| 1 | C1-S2-C4-C5 118°; C4-C5-C6-C7 179°; C6-C7-C8-C9 -179°; C8-C9-C10-Cl11 -116° | 0.00 |
| 2 | C1-S2-C4-C5 -121°; C4-C5-C6-C7 -179°; C6-C7-C8-C9 -180°; C8-C9-C10-Cl11 106° | 1.61 |
| 3 | C1-S2-C4-C5 119°; C4-C5-C6-C7 180°; C6-C7-C8-C9 -38°; C8-C9-C10-Cl11 100° | 1.86 |
| 4 | C1-S2-C4-C5 118°; C4-C5-C6-C7 179°; C6-C7-C8-C9 40°; C8-C9-C10-Cl11 133° | 2.96 |
| 5 | C1-S2-C4-C5 119°; C4-C5-C6-C7 179°; C6-C7-C8-C9 -39°; C8-C9-C10-Cl11 -136° | 3.00 |

C[S@](=O)/C=C/C=C\C=C\CCl

| conformer | shape | energy above the lowest (kcal/mol) |
| --- | --- | --- |
| 1 | C1-S2-C4-C5 118°; C4-C5-C6-C7 180°; C6-C7-C8-C9 180°; C8-C9-C10-Cl11 116° | 0.00 |
| 2 | C1-S2-C4-C5 -121°; C4-C5-C6-C7 -178°; C6-C7-C8-C9 178°; C8-C9-C10-Cl11 -119° | 2.05 |
| 3 | C1-S2-C4-C5 118°; C4-C5-C6-C7 -42°; C6-C7-C8-C9 174°; C8-C9-C10-Cl11 116° | 3.04 |
| 4 | C1-S2-C4-C5 118°; C4-C5-C6-C7 -40°; C6-C7-C8-C9 174°; C8-C9-C10-Cl11 -119° | 3.34 |
| 5 | C1-S2-C4-C5 117°; C4-C5-C6-C7 -175°; C6-C7-C8-C9 40°; C8-C9-C10-Cl11 116° | 3.86 |